Binding of pairs of molecules (computed, gas phase, best geometry found, against the relaxed molecules far apart, machine-learned potential, ±0.4 kJ/mol):

pair	binding energy (kJ/mol)
c1cc[nH]c1 with c1ccc2ccccc2c1	24.2
CS(=O)(=O)C=O with C1CO1	30.2
CC(=O)NC=O with O=c1cccc[nH]1	79.6

17
CS(=O)(=O)C=O and C1CO1, binding energy 30.2 kJ/mol
C -0.6530 2.8184 -0.6527
S -0.2024 1.1458 -0.3362
O 1.2000 1.0832 -0.0377
O -0.7556 0.3069 -1.3613
C -1.1005 0.7748 1.2107
O -1.7887 1.6015 1.7352
H -1.7308 2.8829 -0.7634
H -0.3007 3.4429 0.1618
H -0.1515 3.0741 -1.5834
H -0.9190 -0.2522 1.5542
C 0.3666 -2.6584 -0.4084
C 1.5341 -2.2048 0.3419
O 0.2118 -2.0114 0.8623
H 0.0207 -2.0733 -1.2490
H 0.1132 -3.7096 -0.4050
H 2.1244 -2.9285 0.8873
H 2.0313 -1.2924 0.0436

23
CC(=O)NC=O and O=c1cccc[nH]1, binding energy 79.6 kJ/mol
C -0.3297 -3.1204 -2.0416
C -1.3051 -2.0460 -2.4266
O -2.1211 -2.1488 -3.3127
N -1.1910 -0.8940 -1.6461
C -1.9926 0.1877 -1.8231
O -1.9020 1.2031 -1.1492
H -0.4105 -3.9425 -2.7434
H -0.5518 -3.4672 -1.0329
H 0.6847 -2.7245 -2.0290
H -0.4714 -0.8454 -0.9093
H -2.7278 0.0728 -2.6223
O 0.7386 -0.7083 0.3393
C 0.8955 0.3013 1.0438
C 1.8949 0.4340 2.0698
C 2.0055 1.5800 2.7980
C 1.1368 2.6783 2.5690
C 0.1922 2.5488 1.6017
N 0.0866 1.4032 0.8780
H 2.5427 -0.4140 2.2280
H 2.7650 1.6531 3.5643
H 1.2140 3.5894 3.1386
H -0.5172 3.3224 1.3522
H -0.6362 1.3369 0.1534